## Calculated conformers (isolated molecules, atoms numbered as in the SMILES, hydrogens last, ±0.004 eV)

### O/N=C\c1ncccn1

conformer	shape	energy above the lowest (eV)
1	H10-O1-N2-C3 0°; N2-C3-C4-N5 0°; hydrogen bond O1-H···N5 1.76 Å	0.000
2	H10-O1-N2-C3 180°; N2-C3-C4-N5 0°	0.208

### O/N=C\c1ncnc2cc(Br)nnc12

conformer	shape	energy above the lowest (eV)
1	H15-O1-N2-C3 0°; N2-C3-C4-N5 0°; hydrogen bond O1-H···N5 1.74 Å	0.000
2	H15-O1-N2-C3 177°; N2-C3-C4-N5 118°	0.173
3	H15-O1-N2-C3 -180°; N2-C3-C4-N5 -1°	0.191